Calculated electron affinities of radicals (isolated molecules, 298.15 K, machine-learned potential, ±0.03 eV):

radical: anion | electron affinity (eV)
- N[CH]C(=O)NO: N[CH-]C(=O)NO | 1.379
- COC(=O)C[C](N)C(=O)NCC(=O)O: COC(=O)C[C-](N)C(=O)NCC(=O)O | 1.709
- NCC(=O)N[O]: NCC(=O)N[O-] | 1.750
- COC(=O)CC(N)C(=O)N[CH]C(=O)O: COC(=O)CC(N)C(=O)N[CH-]C(=O)O | 1.914
- C=CC(O)=CC(=O)[CH]OC: C=CC(O)=CC(=O)[CH-]OC | 1.998
- COC(=O)CC([NH])C(=O)NCC(=O)O: COC(=O)CC([NH-])C(=O)NCC(=O)O | 2.084
- NCC(=O)[N]O: NCC(=O)[N-]O | 2.516
- COC(=O)[CH]C(N)C(=O)NCC(=O)O: COC(=O)[CH-]C(N)C(=O)NCC(=O)O | 2.691
- C=CC([O])=CC(=O)COC: C=CC([O-])=CC(=O)COC | 3.092
- COC(=O)CC(N)C(=O)[N]CC(=O)O: COC(=O)CC(N)C(=O)[N-]CC(=O)O | 3.891
- COC(=O)CC(N)C(=O)NCC([O])=O: COC(=O)CC(N)C(=O)NCC(=O)[O-] | 3.923